Deprotonation enthalpies (computed, isolated molecules, 298.15 K, from a machine-learned potential, ±0.02 eV)

COC(=O)C1CCN(CN)CC1

| ion formed | atom | deprotonation enthalpy (eV) |
| --- | --- | --- |
| COC(=O)[C-]1CCN(CN)CC1 | C | 15.959 |
| COC(=O)C1CCN(C[NH-])CC1 | N | 16.800 |

C=CCNC=CC#N

| ion formed | atom | deprotonation enthalpy (eV) |
| --- | --- | --- |
| C=CC[N-]C=CC#N | N | 15.007 |

c1n[nH]c2c1CCC2

| ion formed | atom | deprotonation enthalpy (eV) |
| --- | --- | --- |
| c1n[n-]c2c1CCC2 | N | 15.391 |